# Computed enthalpies of isomers (isolated molecules, 298.15 K)

## C14H20N2S (±1.1 kJ/mol)

{"isomer": "c1ncc2c(n1)C[C@H]1CCCCS[C@H]1CCC2", "relative_enthalpy_kj_per_mol": 0}
{"isomer": "c1ncc2c(n1)C[C@H]1CCCCS[C@@H]1CCC2", "relative_enthalpy_kj_per_mol": 0}

## C7H12N2O2 (±2 kJ/mol)

{"isomer": "C=CCCNC(=O)CC(N)=O", "relative_enthalpy_kj_per_mol": 0}
{"isomer": "CC(C)C[C@](N)(C#N)C(=O)O", "relative_enthalpy_kj_per_mol": 29}
{"isomer": "N#CCCC(=N)OCCCO", "relative_enthalpy_kj_per_mol": 106}
{"isomer": "COCCC(=O)N(C)CC#N", "relative_enthalpy_kj_per_mol": 129}
{"isomer": "C=C[C@H](N)N/C=C\\OC(C)=O", "relative_enthalpy_kj_per_mol": 153}
{"isomer": "CC(=O)O/N=C\\C=C\\N(C)C", "relative_enthalpy_kj_per_mol": 246}
{"isomer": "C=CN1CCC([N+](=O)[O-])CC1", "relative_enthalpy_kj_per_mol": 358}
{"isomer": "O=[N+]([O-])[C@H]1CCN(C2CC2)C1", "relative_enthalpy_kj_per_mol": 418}

## C9H18O2S (±2 kJ/mol)

{"isomer": "CC[C@H]1CCC[C@@H](S(C)(=O)=O)C1", "relative_enthalpy_kj_per_mol": 0}
{"isomer": "CC[C@H]1CCCC[C@@H]1S(C)(=O)=O", "relative_enthalpy_kj_per_mol": 10}
{"isomer": "CC(C)[C@H]1CCC[C@@H]1S(C)(=O)=O", "relative_enthalpy_kj_per_mol": 15}

## C8H17NO3S (±1 kJ/mol)

{"isomer": "CO/C(CS(C)(=O)=O)=N/CC(C)C", "relative_enthalpy_kj_per_mol": 0}
{"isomer": "CO/C(CS(C)(=O)=O)=N\\CC(C)C", "relative_enthalpy_kj_per_mol": 13}

## C16H29N3Si (±4 kJ/mol)

{"isomer": "C[Si](C)(C)[C@H](CC[C@@H]1CCCCN1)Nc1cccnc1", "relative_enthalpy_kj_per_mol": 0}
{"isomer": "CC[Si@](C)(CCCC[C@H]1CCCCN1)c1ccnnc1", "relative_enthalpy_kj_per_mol": 102}

## C14H17NO (±1.1 kJ/mol)

{"isomer": "C[C@]1(/C=C/c2cncc3c2CC3)C[C@H]1CO", "relative_enthalpy_kj_per_mol": 0}
{"isomer": "C[C@]1(/C=C/c2cncc3c2CC3)C[C@@H]1CO", "relative_enthalpy_kj_per_mol": 6}
{"isomer": "C[C@]1(/C=C\\c2cncc3c2CC3)C[C@@H]1CO", "relative_enthalpy_kj_per_mol": 10}
{"isomer": "C[C@]1(/C=C\\c2cncc3c2CC3)C[C@H]1CO", "relative_enthalpy_kj_per_mol": 13}

## C10H19N3 (±1 kJ/mol)

{"isomer": "C1CC[C@H]2NCN[C@H]3NC[C@H]3[C@@H]2C1", "relative_enthalpy_kj_per_mol": 0}
{"isomer": "C1CC[C@H]2NCN[C@H]3NC[C@H]3[C@H]2C1", "relative_enthalpy_kj_per_mol": 18}
{"isomer": "C1CC[C@H]2NCN[C@H]3NC[C@@H]3[C@H]2C1", "relative_enthalpy_kj_per_mol": 21}
{"isomer": "C1CC[C@H]2NCN[C@H]3NC[C@@H]3[C@@H]2C1", "relative_enthalpy_kj_per_mol": 29}

## C17H30N2O (±4 kJ/mol)

{"isomer": "O=C(NC1CCCCC1)[C@]12CCC[C@H]1CCCCNC2", "relative_enthalpy_kj_per_mol": 0}
{"isomer": "CN([C@H]1CCCC[C@H]2CC[C@H]2C1)[C@]12CCN[C@H]1COC2", "relative_enthalpy_kj_per_mol": 252}